**Proton affinities (calculated, isolated molecules, 298.15 K, ±0.5 kcal/mol)**

NC(Cl)Cc1ccco1

ion formed	atom	proton affinity (kcal/mol)
[NH3+]C(Cl)Cc1ccco1	N	212.7

NCCC(Cl)CN

ion formed	atom	proton affinity (kcal/mol)
NCCC(Cl)C[NH3+]	N	233.8
NCC(Cl)CC[NH3+]	N	232.2